# Computed electron affinities of radicals (gas phase, 298.15 K, from a machine-learned potential, ±0.02 eV)

| radical | anion | electron affinity (eV) |
| --- | --- | --- |
| O=C([N]CC1CC1)NCC(F)(F)F | O=C([N-]CC1CC1)NCC(F)(F)F | 2.823 |
| O=C([N]CC(F)(F)F)NCC1CC1 | O=C([N-]CC(F)(F)F)NCC1CC1 | 2.920 |